## Bond strengths of C=CC(=C)[Si](C)(C)C, computed (gas phase, 298.15 K, from a machine-learned potential, ±1.9 kJ/mol)

{"bond": "C-C", "radicals_formed": "[CH]=C + C=[C][Si](C)(C)C", "bond_dissociation_enthalpy_kj_per_mol": 441}
{"bond": "C-Si", "radicals_formed": "C=[C]C=C + C[Si](C)C", "bond_dissociation_enthalpy_kj_per_mol": 379}
{"bond": "C-Si", "radicals_formed": "C=CC(=C)[Si](C)C + [CH3]", "bond_dissociation_enthalpy_kj_per_mol": 382}
{"bond": "C-H", "radicals_formed": "[CH]=CC(=C)[Si](C)(C)C + [H]", "bond_dissociation_enthalpy_kj_per_mol": 461}
{"bond": "C-H", "radicals_formed": "C=[C]C(=C)[Si](C)(C)C + [H]", "bond_dissociation_enthalpy_kj_per_mol": 410}
{"bond": "C-H", "radicals_formed": "[CH]=C(C=C)[Si](C)(C)C + [H]", "bond_dissociation_enthalpy_kj_per_mol": 453}
{"bond": "C-H", "radicals_formed": "[CH2][Si](C)(C)C(=C)C=C + [H]", "bond_dissociation_enthalpy_kj_per_mol": 422}